Geometry (computed, isolated molecules, Å, at the energy minimum)

23
C6H13NO2S
H -4.3613 1.4044 -0.4282
S -3.1411 2.2350 1.4100
H 4.0479 -1.9110 -1.4423
H 2.6750 -1.6216 0.6265
H -2.7975 2.0526 -0.9689
C 2.2827 -1.3071 -0.3415
H 2.7859 -3.1370 -1.3926
O 0.0618 1.0078 -0.5573
H -2.8875 0.4525 -0.1976
C 0.7899 -1.5503 -0.3694
C -1.3365 2.2734 1.5344
C -0.1609 0.4237 0.4788
H 0.5624 -2.6029 -0.2146
H -1.1203 2.8354 2.4405
H -0.9175 2.7973 0.6796
H -0.9965 0.3404 2.3156
C -3.2982 1.4595 -0.2079
N -0.7156 0.9778 1.5910
H 2.6091 -1.7301 -2.4394
H 0.3620 -1.2223 -1.3151
O 0.1201 -0.8751 0.7071
C 2.9712 -2.0651 -1.4677
H 2.4648 -0.2372 -0.4408
SMILES: CCCOC(=O)NCSC

19
C6H10O3
O 1.0016 0.0672 -0.8588
H -0.8787 -1.9552 -0.9945
H -0.5162 1.3784 3.4703
H -1.5971 0.0788 4.0180
C 0.0554 0.1689 1.2573
H -2.0355 1.0569 2.5988
C 0.3430 0.4489 -1.9830
H 0.4372 1.1796 1.3477
O -0.5482 -0.3682 2.3528
O -0.8453 0.3550 -2.1235
H 0.7608 1.3724 -3.8462
C 1.3090 0.9866 -2.9947
C -0.2331 -1.9241 -0.1183
H 1.9779 0.1894 -3.3129
C -1.2113 0.5999 3.1483
H 0.6243 -2.5739 -0.2969
C 0.2200 -0.5340 0.1401
H 1.9178 1.7687 -2.5472
H -0.7815 -2.2955 0.7427
SMILES: CO/C=C(\C)OC(C)=O